# Computed conformers (gas phase, atoms numbered as in the SMILES, hydrogens last, machine-learned potential, ±0.1 kcal/mol)

## CS(=O)(=O)CO/C=C/O

conformer: shape | ΔE (kcal/mol)
1: C1-S2-C5-O6 -59°; S2-C5-O6-C7 -84°; C5-O6-C7-C8 -131°; C7-C8-O9-H17 0° | 0.00
2: C1-S2-C5-O6 -57°; S2-C5-O6-C7 -86°; C5-O6-C7-C8 -135°; C7-C8-O9-H17 -175° | 1.25
3: C1-S2-C5-O6 -51°; S2-C5-O6-C7 -95°; C5-O6-C7-C8 25°; C7-C8-O9-H17 -158° | 1.40
4: C1-S2-C5-O6 -57°; S2-C5-O6-C7 -178°; C5-O6-C7-C8 0°; C7-C8-O9-H17 0° | 2.35
5: C1-S2-C5-O6 57°; S2-C5-O6-C7 177°; C5-O6-C7-C8 2°; C7-C8-O9-H17 147° | 2.70

## CS(=O)(=O)CO/C=C\O

1: C1-S2-C5-O6 -60°; S2-C5-O6-C7 -125°; C5-O6-C7-C8 92°; C7-C8-O9-H17 -9°; hydrogen bond O9-H···O4 1.86 Å | 0.00
2: C1-S2-C5-O6 86°; S2-C5-O6-C7 -85°; C5-O6-C7-C8 111°; C7-C8-O9-H17 -8°; hydrogen bond O9-H···O3 2.03 Å | 0.23
3: C1-S2-C5-O6 58°; S2-C5-O6-C7 84°; C5-O6-C7-C8 143°; C7-C8-O9-H17 0° | 1.10
4: C1-S2-C5-O6 -47°; S2-C5-O6-C7 -76°; C5-O6-C7-C8 145°; C7-C8-O9-H17 178° | 4.43

## CS(=O)(=O)CO/C=C/c1ccc(N)cc1

1: C1-S2-C5-O6 -56°; S2-C5-O6-C7 -81°; C5-O6-C7-C8 -170°; C7-C8-C9-C10 22°; C11-C12-N13-H25 155° | 0.00
2: C1-S2-C5-O6 -54°; S2-C5-O6-C7 -79°; C5-O6-C7-C8 -177°; C7-C8-C9-C10 19°; C11-C12-N13-H25 -28° | 0.02
3: C1-S2-C5-O6 -53°; S2-C5-O6-C7 -94°; C5-O6-C7-C8 16°; C7-C8-C9-C10 -154°; C11-C12-N13-H25 26° | 0.62
4: C1-S2-C5-O6 57°; S2-C5-O6-C7 179°; C5-O6-C7-C8 0°; C7-C8-C9-C10 158°; C11-C12-N13-H25 -26° | 1.09

## C[S@](=O)/C=C/OCC1CC1

1: C1-S2-C4-C5 116°; C4-C5-O6-C7 0°; C5-O6-C7-C8 179°; O6-C7-C8-C9 -82° | 0.00
2: C1-S2-C4-C5 118°; C4-C5-O6-C7 0°; C5-O6-C7-C8 -179°; O6-C7-C8-C9 36° | 0.67
3: C1-S2-C4-C5 119°; C4-C5-O6-C7 173°; C5-O6-C7-C8 -76°; O6-C7-C8-C9 160° | 1.06
4: C1-S2-C4-C5 118°; C4-C5-O6-C7 173°; C5-O6-C7-C8 -73°; O6-C7-C8-C9 -146° | 1.38
5: C1-S2-C4-C5 117°; C4-C5-O6-C7 177°; C5-O6-C7-C8 175°; O6-C7-C8-C9 151° | 1.46

## C[S@](=O)/C=C\OCC1CC1

1: C1-S2-C4-C5 -81°; C4-C5-O6-C7 -156°; C5-O6-C7-C8 76°; O6-C7-C8-C9 -159° | 0.00
2: C1-S2-C4-C5 -81°; C4-C5-O6-C7 -157°; C5-O6-C7-C8 73°; O6-C7-C8-C9 77° | 0.17
3: C1-S2-C4-C5 -73°; C4-C5-O6-C7 161°; C5-O6-C7-C8 -78°; O6-C7-C8-C9 -79° | 0.34
4: C1-S2-C4-C5 -76°; C4-C5-O6-C7 -173°; C5-O6-C7-C8 -177°; O6-C7-C8-C9 -151° | 0.37

## C[S@](=O)/C=C/OCCCO

1: C1-S2-C4-C5 117°; C4-C5-O6-C7 1°; C5-O6-C7-C8 178°; O6-C7-C8-C9 -65°; C7-C8-C9-O10 -62° | 0.00
2: C1-S2-C4-C5 117°; C4-C5-O6-C7 171°; C5-O6-C7-C8 -77°; O6-C7-C8-C9 -60°; C7-C8-C9-O10 70° | 1.45